Computed proton affinities (gas phase, 298.15 K, ±0.5 kcal/mol)

**CC(=O)Nc1cc(N)cc(CN)c1**

ion formed: atom, proton affinity (kcal/mol)
CC(=O)Nc1cc(N)cc(C[NH3+])c1: N, 227.2
CC(=[OH+])Nc1cc(N)cc(CN)c1: O, 221.4
CC(=O)Nc1cc([NH3+])cc(CN)c1: N, 218.1

**CSC(OB(O)O)N(C)c1snc(C)c1F**

CSC(OB(O)O)[NH+](C)c1snc(C)c1F: N, 208.2

**CC(C)CSCC(F)(F)F**

CC(C)C[SH+]CC(F)(F)F: S, 193.8

**CS(=O)(=O)c1coc(O)n1**

CS(=O)(=O)c1coc(O)[nH+]1: N, 203.9
CS(=O)(=[OH+])c1coc(O)n1: O, 193.6
CS(=O)(=O)c1coc([OH2+])n1: O, 148.0

**COC(=O)CC=CCS(C)(=O)=O**

COC(=[OH+])CC=CCS(C)(=O)=O: O, 216.3
COC(=O)CC=CCS(C)(=O)=[OH+]: O, 212.2

**CS(=O)(=O)C(Cc1ccc(C#N)cc1)=NO**

CS(=O)(=O)C(Cc1ccc(C#[NH+])cc1)=NO: N, 197.2
CS(=O)(=O)C(Cc1ccc(C#N)cc1)=[NH+]O: N, 195.0
CS(=O)(=[OH+])C(Cc1ccc(C#N)cc1)=NO: O, 192.7

**Oc1coc(Br)n1**

Oc1coc(Br)[nH+]1: N, 204.8
[OH2+]c1coc(Br)n1: O, 164.7

**O=CC1CC(CO)OC1=O**

O=CC1CC(CO)OC1=[OH+]: O, 203.4
O=C1OC(CO)CC1C=[OH+]: O, 198.5
O=CC1CC(CO)[OH+]C1=O: O, 182.1

**C=CC1CCC(CN)CC1**

C=CC1CCC(C[NH3+])CC1: N, 221.9